Computed isomers (isolated molecules, 298.15 K):

**C10H14 (±0.02 eV)**

isomer	ΔH relative to the lowest isomer listed (eV)
C#C[C@H]1C[C@@H]2CCC[C@H]1C2	0.000
C=C(/C=C/C1CC1)C1CC1	1.255

**C9H9Cl2F (±0.02 eV)**

isomer	ΔH relative to the lowest isomer listed (eV)
FC[C@H](Cl)Cc1ccc(Cl)cc1	0.069
FCC[C@H](Cl)c1ccc(Cl)cc1	0.089
F[C@H](CCl)Cc1ccc(Cl)cc1	0.000

**C6H10N2O (±0.018 eV)**

isomer	ΔH relative to the lowest isomer listed (eV)
N#C[C@H]1CCC[C@@H](O)N1	0.638
N[C@H]1NC(=O)[C@H]1C1CC1	1.429
C#C[C@H](N)C(=O)NCC	1.824
CC(=O)NC1=C[C@H]1CN	2.470
CC(=O)NC[C@H](C)C#N	0.000
N#CC[C@H](CN)CC=O	0.887

**C12H16F3N3O2S (±0.04 eV)**

isomer	ΔH relative to the lowest isomer listed (eV)
CO[C@]1([C@@H](F)C(=O)N(c2nccs2)C(F)F)NCC[C@H]1C	0.706
C[C@H](CN)[C@H]1CCc2ncc(S(=O)(=O)NC(F)(F)F)cc21	0.057
OCC[C@H]1[C@H](OC(F)(F)F)CC[C@@H]1SCc1nccnn1	1.054
CN(C)[C@H]1[C@H](S)Cc2nc(C(F)F)[nH]c2C[C@]1(F)C(=O)O	0.000

**C13H17NO2 (±0.03 eV)**

isomer	ΔH relative to the lowest isomer listed (eV)
COc1ccc(CN(C)/C=C/C(C)=O)cc1	0.000
C=C(C)CC(=N)OCc1ccc(OC)cc1	0.108

**C11H18O3S (±0.011 eV)**

isomer	ΔH relative to the lowest isomer listed (eV)
O=C(C1CCOCC1)[C@H]1CCCS[C@H]1O	0.000
O=C(C1CCOCC1)[C@H]1CCCS[C@@H]1O	0.036